Calculated vibrations (isolated molecules, harmonic)

**CC(=O)N[C@H]1CCC[C@@H]1Cl, C7H12ClNO**

Frequencies (harmonic, cm-1): 39, 52, 82, 112, 178, 212, 220, 321, 367, 385, 419, 468, 513, 593, 639, 702, 766, 854, 858, 897, 932, 966, 986, 1010, 1041, 1060, 1108, 1123, 1148, 1180, 1204, 1249, 1274, 1290, 1301, 1329, 1342, 1350, 1358, 1405, 1416, 1478, 1489, 1496, 1498, 1514, 1557, 1738, 3048, 3056, 3064, 3068, 3086, 3117, 3122, 3135, 3135, 3142, 3158, 3663
Zero-point energy: 117.7 kcal/mol
Entropy at 298.15 K (vibrations below 60 cm^-1 counted as 60): 428.8 J/(mol K)
Rotational constants (GHz): 1.504, 0.879, 0.651

**NC[P@](C/C=N\O)c1cc(Br)c2occ(OC(F)(F)F)c2c1, C12H11BrF3N2O3P**

Frequencies (harmonic, cm-1): 15, 21, 37, 44, 46, 53, 74, 101, 102, 125, 139, 151, 161, 202, 213, 235, 249, 283, 298, 332, 342, 360, 367, 398, 402, 425, 452, 504, 536, 544, 577, 598, 621, 622, 633, 638, 690, 697, 712, 735, 764, 792, 824, 829, 856, 864, 882, 897, 898, 906, 909, 923, 934, 1030, 1090, 1098, 1108, 1145, 1154, 1209, 1222, 1224, 1236, 1253, 1256, 1291, 1307, 1312, 1328, 1338, 1364, 1383, 1388, 1437, 1454, 1481, 1493, 1612, 1644, 1650, 1666, 1697, 3042, 3056, 3091, 3127, 3176, 3188, 3203, 3293, 3492, 3577, 3839
Zero-point energy: 142.9 kcal/mol
Entropy at 298.15 K (vibrations below 60 cm^-1 counted as 60): 650.4 J/(mol K)
Rotational constants (GHz): 0.215, 0.176, 0.119

**NC[C@H](O)[C@H](O)CCF, C5H12FNO2**

Frequencies (harmonic, cm-1): 54, 81, 118, 126, 191, 243, 251, 287, 321, 420, 428, 448, 464, 535, 592, 605, 844, 850, 914, 936, 967, 989, 1064, 1078, 1089, 1114, 1132, 1153, 1206, 1246, 1272, 1278, 1312, 1326, 1345, 1372, 1389, 1406, 1420, 1437, 1468, 1500, 1507, 1523, 1659, 2968, 2983, 3048, 3049, 3065, 3101, 3105, 3126, 3514, 3602, 3714, 3828
Zero-point energy: 114.5 kcal/mol
Entropy at 298.15 K (vibrations below 60 cm^-1 counted as 60): 416.2 J/(mol K)
Rotational constants (GHz): 3.764, 0.763, 0.663